Distorted molecules: calculated forces (eV/Å, ±0.009) and positions (Å); atoms in the order of the SMILES, hydrogens last

**O=C1OC[C@H](c2ccc(F)cc2)[C@@H]1[N+](=O)[O-]**

Energy above the relaxed shape: 0.561 eV

| atom | Fx (eV/Å) | Fy (eV/Å) | Fz (eV/Å) | x (Å) | y (Å) | z (Å) |
| --- | --- | --- | --- | --- | --- | --- |
| O1 | 0.012 | 0.079 | -0.005 | 0.229 | -4.233 | -0.498 |
| C2 | 0.005 | -0.085 | -0.010 | 0.477 | -3.070 | -0.592 |
| O3 | -0.022 | 0.023 | 0.009 | 1.634 | -2.581 | -1.074 |
| C4 | 0.016 | -0.023 | 0.021 | 1.676 | -1.150 | -0.951 |
| C5 | 0.005 | 0.014 | -0.010 | 0.212 | -0.709 | -0.911 |
| C6 | 0.050 | 0.058 | 0.033 | -0.085 | 0.638 | -0.306 |
| C7 | -0.246 | -0.001 | -0.025 | -1.412 | 1.071 | -0.244 |
| C8 | -3.634 | 1.160 | 0.185 | -1.743 | 2.303 | 0.298 |
| C9 | -0.237 | 0.152 | 0.040 | -0.721 | 3.107 | 0.775 |
| F10 | 0.032 | 0.001 | 0.005 | -1.028 | 4.301 | 1.298 |
| C11 | -0.030 | -0.064 | -0.023 | 0.603 | 2.718 | 0.728 |
| C12 | 0.036 | -0.001 | -0.005 | 0.914 | 1.474 | 0.186 |
| C13 | -0.032 | -0.022 | 0.010 | -0.457 | -1.908 | -0.235 |
| N14 | -0.004 | -0.003 | -0.008 | -0.478 | -1.745 | 1.250 |
| O15 | 0.006 | 0.001 | 0.003 | 0.610 | -1.681 | 1.805 |
| O16 | 0.000 | 0.004 | 0.000 | -1.564 | -1.651 | 1.790 |
| H17 | 0.000 | 0.008 | -0.004 | 2.213 | -0.764 | -1.811 |
| H18 | -0.011 | -0.001 | -0.010 | 2.205 | -0.909 | -0.032 |
| H19 | -0.003 | -0.007 | -0.005 | -0.159 | -0.723 | -1.939 |
| H20 | 0.016 | 0.001 | 0.003 | -2.203 | 0.434 | -0.620 |
| H21 | 4.050 | -1.309 | -0.212 | -2.970 | 2.711 | 0.367 |
| H22 | -0.008 | 0.004 | 0.000 | 1.369 | 3.374 | 1.112 |
| H23 | -0.015 | 0.003 | 0.000 | 1.950 | 1.172 | 0.155 |
| H24 | 0.014 | 0.004 | 0.007 | -1.478 | -2.109 | -0.536 |

**C=C[C@H](Cl)S/C=C\c1ccc(C(F)(F)F)cc1**

Energy above the relaxed shape: 0.295 eV

| atom | Fx (eV/Å) | Fy (eV/Å) | Fz (eV/Å) | x (Å) | y (Å) | z (Å) |
| --- | --- | --- | --- | --- | --- | --- |
| C1 | 0.003 | -0.019 | -0.002 | -0.317 | -3.017 | -3.986 |
| C2 | -0.012 | 0.015 | -0.003 | 0.022 | -1.746 | -3.793 |
| C3 | -0.001 | 0.015 | 0.002 | 1.380 | -1.231 | -3.435 |
| Cl4 | 0.009 | 0.000 | 0.000 | 2.628 | -2.508 | -3.422 |
| S5 | 0.010 | 0.012 | -0.022 | 1.350 | -0.294 | -1.883 |
| C6 | -0.022 | -0.008 | 0.042 | 0.761 | -1.540 | -0.814 |
| C7 | -0.027 | -0.015 | 0.018 | 0.237 | -1.377 | 0.412 |
| C8 | -0.069 | 0.206 | 0.156 | -0.004 | -0.141 | 1.155 |
| C9 | -0.009 | -0.022 | 0.010 | 0.695 | 1.051 | 0.927 |
| C10 | -0.181 | -0.227 | 0.091 | 0.405 | 2.194 | 1.660 |
| C11 | -1.230 | -0.880 | 0.889 | -0.583 | 2.162 | 2.636 |
| C12 | 0.139 | 0.106 | -0.093 | -0.924 | 3.414 | 3.385 |
| F13 | -0.022 | -0.009 | 0.019 | -1.493 | 3.157 | 4.566 |
| F14 | 0.025 | 0.057 | 0.025 | 0.157 | 4.167 | 3.619 |
| F15 | -0.025 | 0.016 | 0.007 | -1.785 | 4.182 | 2.698 |
| C16 | 4.991 | 0.117 | -5.049 | -1.337 | 0.981 | 2.952 |
| C17 | -0.933 | 0.869 | 1.264 | -0.979 | -0.156 | 2.160 |
| H18 | -0.006 | 0.004 | -0.001 | 0.406 | -3.815 | -3.915 |
| H19 | 0.004 | 0.000 | -0.003 | -1.338 | -3.273 | -4.227 |
| H20 | 0.005 | -0.005 | 0.004 | -0.723 | -0.962 | -3.866 |
| H21 | -0.003 | -0.006 | 0.006 | 1.713 | -0.497 | -4.166 |
| H22 | 0.002 | 0.004 | 0.000 | 0.853 | -2.541 | -1.215 |
| H23 | 0.005 | 0.008 | -0.009 | -0.087 | -2.285 | 0.908 |
| H24 | 0.017 | 0.000 | -0.014 | 1.494 | 1.087 | 0.203 |
| H25 | -0.033 | 0.007 | 0.037 | 0.958 | 3.105 | 1.481 |
| H26 | -2.677 | -0.101 | 2.719 | -2.034 | 0.955 | 3.660 |
| H27 | 0.042 | -0.145 | -0.092 | -1.514 | -1.073 | 2.361 |

**Br/C=C/c1cccc(-c2cccs2)c1**

Energy above the relaxed shape: 6.706 eV

| atom | Fx (eV/Å) | Fy (eV/Å) | Fz (eV/Å) | x (Å) | y (Å) | z (Å) |
| --- | --- | --- | --- | --- | --- | --- |
| Br1 | -0.475 | -1.008 | 0.497 | 2.134 | 5.460 | -1.443 |
| C2 | -5.055 | -2.528 | -3.261 | 1.861 | 3.910 | -0.327 |
| C3 | 3.582 | 7.594 | -4.987 | 0.848 | 2.854 | -0.539 |
| C4 | 0.330 | -2.618 | 2.770 | 0.799 | 1.675 | 0.142 |
| C5 | -0.839 | 2.252 | -1.655 | 1.279 | 1.529 | 1.492 |
| C6 | 7.876 | 6.162 | 6.657 | 0.812 | 0.378 | 2.159 |
| C7 | -6.593 | -9.724 | -0.914 | 0.332 | -0.547 | 1.500 |
| C8 | -1.573 | -10.555 | 4.694 | -0.278 | -0.370 | 0.217 |
| C9 | 0.370 | 5.392 | 0.620 | -0.990 | -1.571 | -0.402 |
| C10 | 0.485 | -9.419 | 3.526 | -0.788 | -2.802 | -0.154 |
| C11 | 3.655 | 15.154 | 2.237 | -1.777 | -3.839 | -0.849 |
| C12 | -4.451 | -0.141 | -4.158 | -2.412 | -3.028 | -1.627 |
| S13 | -0.110 | 1.133 | -0.543 | -2.239 | -1.367 | -1.535 |
| C14 | 0.280 | 9.696 | -5.951 | 0.120 | 0.557 | -0.475 |
| H15 | 2.242 | -0.033 | 2.785 | 2.504 | 3.937 | 0.438 |
| H16 | 0.719 | -1.113 | 3.109 | 0.367 | 3.075 | -1.649 |
| H17 | -1.045 | -1.632 | -0.593 | 1.832 | 2.411 | 1.975 |
| H18 | -1.807 | 0.547 | -2.151 | 1.358 | 0.167 | 3.206 |
| H19 | 0.644 | 2.245 | -2.600 | 0.046 | -1.520 | 2.225 |
| H20 | -0.865 | 1.869 | -2.049 | -0.169 | -3.330 | 0.716 |
| H21 | 0.737 | -12.988 | 0.433 | -1.720 | -4.715 | -0.830 |
| H22 | 0.308 | -0.082 | 0.608 | -3.137 | -3.308 | -2.415 |
| H23 | 1.583 | -0.204 | 0.925 | -0.478 | 0.764 | -1.432 |